Tautomeric equilibria (calculated, isolated molecules, 298.15 K, ±0.3 to 0.9 kcal/mol)

| tautomer A | tautomer B | ΔH (A to B) (kcal/mol) | ΔG (A to B) (kcal/mol) |
| --- | --- | --- | --- |
| FCNc1ncn[nH]1 | FCNc1nc[nH]n1 | -1.4 | -1.2 |
| FCNc1ncn[nH]1 | FCN=c1[nH]cn[nH]1 | 10.6 | 10.8 |
| FCNc1ncn[nH]1 | FCNc1nnc[nH]1 | 6.7 | 6.7 |
| FCNc1ncn[nH]1 | FCN=c1nc[nH][nH]1 | 24.1 | 24.6 |
| Fc1cccc(CNc2nc3c(c4occc24)CCCC3)c1 | Fc1cccc(CNC2=c3ccoc3=C3CCCC=C3N2)c1 | 32.5 | 32.2 |
| Fc1cccc(CNc2nc3c(c4occc24)CCCC3)c1 | Fc1cccc(CN=c2[nH]c3c(c4occc24)CCCC3)c1 | 10.0 | 10.0 |
| Fc1cn[nH]n1 | Fc1cnn[nH]1 | 7.5 | 7.4 |
| Fc1cn[nH]n1 | Fc1c[nH]nn1 | 3.9 | 3.9 |
| Fc1cnc(Cl)cc1S | Fc1c[nH]c(Cl)cc1=S | 11.5 | 11.8 |
| Fc1cnc(Cl)cc1S | FC1C=NC(Cl)=CC1=S | 30.7 | 30.5 |
| Fc1cnn[nH]1 | Fc1cn[nH]n1 | -7.5 | -7.4 |
| Fc1cnn[nH]1 | Fc1c[nH]nn1 | -3.6 | -3.5 |
| Fc1n[nH]c(C(F)F)n1 | Fc1nnc(C(F)F)[nH]1 | 7.2 | 7.0 |
| Fc1n[nH]c(C(F)F)n1 | Fc1nc(C(F)F)n[nH]1 | 1.6 | 1.6 |
| Fc1n[nH]c2c1SCC2 | Fc1[nH]nc2c1SCC2 | 1.3 | 1.3 |
| Fc1nnc[nH]1 | Fc1nc[nH]n1 | -8.8 | -8.6 |
| Fc1nnc[nH]1 | Fc1ncn[nH]1 | -6.8 | -6.8 |
| N#CC(=O)C1CNC2CCCC2(C(F)F)C1 | N#CC(O)=C1CNC2CCCC2(C(F)F)C1 | 3.6 | 3.8 |
| N#CC(C=NO)=C(OC(=O)c1ccccc1)c1nnn[nH]1 | N#CC(CN=O)=C(OC(=O)c1ccccc1)c1nn[nH]n1 | 16.0 | 15.7 |
| N#CC(C=NO)=C(OC(=O)c1ccccc1)c1nnn[nH]1 | N#CC(CN=O)C(OC(=O)c1ccccc1)=C1N=NN=N1 | 45.8 | 45.1 |
| N#CC(C=NO)=C(OC(=O)c1ccccc1)c1nnn[nH]1 | N#CC(=CNO)C(OC(=O)c1ccccc1)=C1N=NN=N1 | 27.0 | 26.7 |
| N#CC(C=NO)=C(OC(=O)c1ccccc1)c1nnn[nH]1 | N#CC(=CN=O)C(OC(=O)c1ccccc1)=C1NN=NN1 | 28.6 | 29.0 |
| N#CC(F)(F)c1ccnc(CCO)c1 | N#CC(F)(F)C1=CC(=CCO)NC=C1 | 17.4 | 17.0 |